Bond lengths and angles (computed, gas phase, atoms numbered as in the SMILES, hydrogens last)

c1cc2cnnc(OC[C@@H]3CC[C@@H]4C[C@H]5CCNC[C@H]5[C@@H]43)c2nn1:

bond: length (Å)
C1:C2: 1.375
C2:C3: 1.397
C3:C4: 1.426
C4:N5: 1.301
N5:N6: 1.370
N6:C7: 1.306
C7-O8: 1.323
O8-C9: 1.442
C9-C10: 1.513
C10-C11: 1.538
C11-C12: 1.528
C12-C13: 1.531
C13-C14: 1.536
C14-C15: 1.529
C15-C16: 1.529
C16-C17: 1.520
C17-N18: 1.456
N18-C19: 1.458
C19-C20: 1.523
C20-C21: 1.537
C7:C22: 1.442
C22:N23: 1.352
N23:N24: 1.308
N24:C1: 1.355
C22:C3: 1.395
C21-C10: 1.550
C21-C13: 1.562
C20-C15: 1.539

angle: value (degrees)
C2-C1-N24: 124.0
C1-C2-C3: 116.7
C2-C3-C4: 126.2
C2-C3-C22: 116.6
C4-C3-C22: 117.2
C3-C4-N5: 123.4
C4-N5-N6: 120.1
N5-N6-C7: 120.1
N6-C7-O8: 120.3
N6-C7-C22: 123.3
O8-C7-C22: 116.4
C7-O8-C9: 117.1
O8-C9-C10: 107.1
C9-C10-C11: 109.5

c1cc2cnnc(OC[C@@H]3CC[C@@H]4C[C@H]5CCNC[C@H]5[C@H]43)c2nn1:

bond: length (Å)
C1:C2: 1.375
C2:C3: 1.397
C3:C4: 1.427
C4:N5: 1.301
N5:N6: 1.371
N6:C7: 1.305
C7-O8: 1.323
O8-C9: 1.441
C9-C10: 1.504
C10-C11: 1.557
C11-C12: 1.560
C12-C13: 1.523
C13-C14: 1.526
C14-C15: 1.564
C15-C16: 1.527
C16-C17: 1.519
C17-N18: 1.456
N18-C19: 1.458
C19-C20: 1.525
C20-C21: 1.524
C7:C22: 1.441
C22:N23: 1.352
N23:N24: 1.308
N24:C1: 1.355
C22:C3: 1.395
C21-C10: 1.520
C21-C13: 1.522
C20-C15: 1.558

angle: value (degrees)
C2-C1-N24: 124.0
C1-C2-C3: 116.6
C2-C3-C4: 126.3
C2-C3-C22: 116.5
C4-C3-C22: 117.2
C3-C4-N5: 123.4
C4-N5-N6: 120.1
N5-N6-C7: 120.0
N6-C7-O8: 120.4
N6-C7-C22: 123.4
O8-C7-C22: 116.1
C7-O8-C9: 117.4
O8-C9-C10: 105.8
C9-C10-C11: 112.5

C=C[C@@H](N/C=C/CCO)c1ccc([N+](=O)[O-])cc1:

bond: length (Å)
C1=C2: 1.331
C2-C3: 1.503
C3-N4: 1.450
N4-C5: 1.393
C5=C6: 1.341
C6-C7: 1.498
C7-C8: 1.525
C8-O9: 1.416
C3-C10: 1.520
C10:C11: 1.394
C11:C12: 1.387
C12:C13: 1.386
C13-N14: 1.468
N14=O15: 1.222
N14-O16: 1.223
C13:C17: 1.386
C17:C18: 1.389
C18:C10: 1.393

angle: value (degrees)
C1-C2-C3: 123.6
C2-C3-N4: 109.0
C2-C3-C10: 109.3
N4-C3-C10: 111.4
C3-N4-C5: 119.0
N4-C5-C6: 126.9
C5-C6-C7: 122.6
C6-C7-C8: 111.2
C7-C8-O9: 111.8
C3-C10-C11: 119.2
C3-C10-C18: 121.3
C11-C10-C18: 119.5
C10-C11-C12: 120.8
C11-C12-C13: 118.3

COC/N=C\SC:

bond: length (Å)
C1-O2: 1.413
O2-C3: 1.392
C3-N4: 1.448
N4=C5: 1.266
C5-S6: 1.761
S6-C7: 1.803

angle: value (degrees)
C1-O2-C3: 112.1
O2-C3-N4: 111.8
C3-N4-C5: 117.3
N4-C5-S6: 125.7
C5-S6-C7: 99.2